Molecules relaxed and distorted, calculated positions (Å). Atoms in the order of the SMILES, hydrogens last

# C(=C\C1CCC1)/C[C@@H]1CO1

0.38 eV higher:
atom x y z
C1 -0.70 0.56 0.36
C2 0.49 -0.02 0.25
C3 0.76 -1.47 0.35
C4 1.54 -2.19 -0.78
C5 2.26 -3.01 0.26
C6 1.90 -1.95 1.32
C7 -0.96 2.06 0.24
C8 -1.96 2.29 -0.90
C9 -2.99 3.34 -0.79
O10 -3.31 1.98 -0.60
H11 -1.51 -0.06 0.57
H12 1.36 0.64 -0.01
H13 -0.13 -2.00 0.54
H14 2.24 -1.46 -1.25
H15 1.00 -2.68 -1.55
H16 3.36 -3.26 0.10
H17 1.77 -3.93 0.47
H18 2.69 -1.16 1.39
H19 1.64 -2.21 2.31
H20 -1.41 2.43 1.15
H21 -0.06 2.56 0.02
H22 -1.62 1.97 -1.86
H23 -3.35 3.84 -1.68
H24 -3.03 3.94 0.08

Relaxed:
atom x y z
C1 -0.70 0.55 0.37
C2 0.51 -0.01 0.23
C3 0.79 -1.46 0.35
C4 1.57 -2.17 -0.79
C5 2.29 -3.02 0.28
C6 1.92 -1.93 1.31
C7 -0.98 2.01 0.22
C8 -1.96 2.27 -0.89
C9 -2.97 3.33 -0.79
O10 -3.33 1.96 -0.59
H11 -1.56 -0.08 0.57
H12 1.36 0.63 0.02
H13 -0.13 -2.01 0.57
H14 2.26 -1.47 -1.26
H15 0.99 -2.67 -1.56
H16 3.34 -3.24 0.13
H17 1.75 -3.94 0.47
H18 2.70 -1.17 1.37
H19 1.63 -2.23 2.31
H20 -1.40 2.41 1.15
H21 -0.05 2.55 0.02
H22 -1.65 1.95 -1.88
H23 -3.37 3.77 -1.70
H24 -3.00 3.95 0.10

# C=C[C@@H](O/C=C\C(F)F)Oc1ccccc1

6.38 eV higher:
atom x y z
C1 -0.89 0.98 3.35
C2 -1.63 1.15 2.18
C3 -1.19 0.41 0.92
O4 -1.03 1.05 -0.14
C5 -0.07 2.05 -0.18
C6 0.21 2.92 -1.21
C7 -0.56 2.85 -2.57
F8 0.29 2.67 -3.41
F9 -1.11 3.91 -2.79
O10 -0.09 -0.18 1.13
C11 0.49 -1.31 0.35
C12 -0.12 -1.60 -0.82
C13 0.30 -2.84 -1.53
C14 1.33 -3.47 -0.92
C15 1.94 -3.30 0.28
C16 1.50 -2.15 0.93
H17 -1.48 1.72 4.05
H18 -0.12 0.48 3.44
H19 -2.42 1.83 1.95
H20 -1.80 -0.51 0.64
H21 0.36 2.14 0.85
H22 0.93 3.68 -1.20
H23 -1.37 2.11 -2.52
H24 -0.83 -1.12 -1.20
H25 0.00 -3.12 -2.50
H26 1.73 -4.25 -1.50
H27 2.83 -3.75 0.58
H28 1.89 -1.72 1.92

Relaxed:
atom x y z
C1 -0.96 1.09 3.30
C2 -1.55 1.12 2.11
C3 -1.11 0.30 0.93
O4 -1.02 1.11 -0.24
C5 -0.08 2.10 -0.17
C6 0.17 2.90 -1.20
C7 -0.54 2.80 -2.50
F8 0.36 2.63 -3.51
F9 -1.20 3.96 -2.78
O10 0.10 -0.32 1.22
C11 0.49 -1.38 0.43
C12 -0.10 -1.70 -0.79
C13 0.38 -2.80 -1.50
C14 1.43 -3.56 -1.01
C15 2.02 -3.22 0.21
C16 1.55 -2.13 0.93
H17 -1.33 1.70 4.11
H18 -0.10 0.45 3.49
H19 -2.40 1.75 1.92
H20 -1.87 -0.44 0.66
H21 0.45 2.19 0.77
H22 0.91 3.68 -1.11
H23 -1.26 1.98 -2.54
H24 -0.89 -1.10 -1.20
H25 -0.07 -3.05 -2.44
H26 1.80 -4.41 -1.57
H27 2.84 -3.80 0.60
H28 1.99 -1.85 1.88

# CC#C[C@@H]1O[C@H]1CO

Relaxed:
atom x y z
C1 -0.97 2.38 2.66
C2 -0.57 1.31 1.75
C3 -0.22 0.43 1.01
C4 0.17 -0.63 0.12
O5 1.54 -0.61 -0.36
C6 0.48 -0.37 -1.29
C7 0.33 -1.44 -2.34
O8 0.53 -2.73 -1.80
H9 -1.94 2.16 3.11
H10 -0.24 2.50 3.46
H11 -1.04 3.33 2.13
H12 -0.17 -1.63 0.38
H13 0.41 0.65 -1.64
H14 1.03 -1.24 -3.15
H15 -0.68 -1.42 -2.75
H16 1.35 -2.70 -1.30

0.83 eV higher:
atom x y z
C1 -0.97 2.38 2.66
C2 -0.57 1.31 1.75
C3 -0.22 0.43 1.01
C4 0.17 -0.63 0.12
O5 1.75 -0.65 -0.17
C6 0.48 -0.37 -1.29
C7 0.33 -1.44 -2.34
O8 0.53 -2.73 -1.80
H9 -1.94 2.16 3.11
H10 -0.24 2.50 3.46
H11 -1.04 3.33 2.13
H12 -0.17 -1.63 0.38
H13 0.41 0.65 -1.64
H14 1.03 -1.24 -3.15
H15 -0.68 -1.42 -2.75
H16 1.35 -2.70 -1.30